## Calculated reaction enthalpies from bond strengths (isolated molecules, 298.15 K, bond dissociation enthalpies in kJ/mol, from a machine-learned potential, ±2 kJ/mol)

CC(N)c1ccncc1 + ClCl -> NC(CCl)c1ccncc1 + Cl; broken C-H in CC(N)c1ccncc1 428, Cl-Cl in ClCl 242; formed C-Cl in NC(CCl)c1ccncc1 361, H-Cl in Cl 431; ΔH 670 - 792 = -122 kJ/mol